**Vibrations, calculated (isolated molecules, harmonic)**

N=C(Cc1ccc(N)cc1)[N+](=O)[O-], C8H9N3O2:

Vibrational wavenumbers, cm⁻¹: 29, 43, 68, 85, 150, 241, 286, 313, 354, 396, 408, 416, 430, 497, 522, 549, 597, 620, 652, 714, 738, 805, 830, 847, 857, 863, 944, 956, 974, 993, 1023, 1035, 1094, 1145, 1196, 1201, 1227, 1307, 1310, 1325, 1354, 1364, 1371, 1470, 1475, 1560, 1616, 1636, 1658, 1676, 1760, 3083, 3142, 3168, 3174, 3184, 3194, 3445, 3570, 3673
Zero-point energy: 106.7 kcal/mol
Entropy at 298.15 K (vibrations below 60 cm^-1 counted as 60): 449.2 J/(mol K)
Rotational constants (GHz): 1.688, 0.450, 0.417

CC(=O)OCNC(=O)[C@@H](N)C(=O)O, C6H10N2O5:

Vibrational wavenumbers, cm⁻¹: 26, 45, 56, 73, 85, 102, 148, 182, 230, 284, 293, 335, 344, 415, 440, 484, 544, 586, 611, 634, 683, 714, 776, 799, 841, 861, 897, 901, 955, 1001, 1060, 1075, 1117, 1147, 1170, 1195, 1250, 1263, 1284, 1299, 1346, 1385, 1409, 1444, 1472, 1480, 1487, 1491, 1572, 1668, 1718, 1799, 1837, 3038, 3068, 3114, 3144, 3185, 3191, 3419, 3499, 3559, 3605
Zero-point energy: 113.1 kcal/mol
Entropy at 298.15 K (vibrations below 60 cm^-1 counted as 60): 489.5 J/(mol K)
Rotational constants (GHz): 1.316, 0.419, 0.401

C#CCC(=O)[C@@]1(C[C@@H](NN)OC)CO[C@@H](N(O)C=O)[C@@H]1SC(N)=O, C13H20N4O6S:

Vibrational wavenumbers, cm⁻¹: 20, 28, 41, 42, 56, 70, 73, 76, 89, 93, 124, 132, 150, 161, 162, 176, 186, 206, 214, 220, 254, 262, 284, 287, 305, 310, 334, 359, 360, 375, 393, 398, 414, 438, 456, 490, 502, 510, 512, 546, 577, 598, 650, 651, 656, 685, 700, 701, 712, 742, 815, 825, 862, 874, 924, 935, 939, 954, 976, 993, 999, 1009, 1032, 1045, 1094, 1102, 1106, 1114, 1122, 1138, 1162, 1173, 1187, 1198, 1214, 1239, 1248, 1252, 1284, 1296, 1314, 1323, 1334, 1341, 1353, 1360, 1377, 1383, 1392, 1404, 1421, 1440, 1458, 1465, 1484, 1502, 1504, 1511, 1517, 1517, 1623, 1661, 1724, 1731, 1768, 2188, 3014, 3028, 3035, 3048, 3049, 3078, 3079, 3098, 3102, 3111, 3118, 3142, 3165, 3447, 3466, 3476, 3596, 3598, 3612, 3736
Zero-point energy: 218.7 kcal/mol
Entropy at 298.15 K (vibrations below 60 cm^-1 counted as 60): 721.7 J/(mol K)
Rotational constants (GHz): 0.274, 0.160, 0.154